Conformers of O=C(Nc1ccc2c(n1)CCNC2)Nc1nnsn1 (computed, isolated molecules, atoms numbered as in the SMILES, hydrogens last, ±0.4 kJ/mol)

conformer: shape, energy above the lowest (kJ/mol)
1: O1-C2-N3-C4 1°; C2-N3-C4-C5 -1°; O1-C2-N14-C15 -180°; C2-N14-C15-N16 180°; hydrogen bond N3-H···N19 1.99 Å, 0.0
2: O1-C2-N3-C4 0°; C2-N3-C4-C5 -1°; O1-C2-N14-C15 179°; C2-N14-C15-N16 -180°; hydrogen bond N3-H···N19 1.99 Å, 0.5
3: O1-C2-N3-C4 -1°; C2-N3-C4-C5 0°; O1-C2-N14-C15 180°; C2-N14-C15-N16 0°; hydrogen bond N3-H···N16 1.97 Å, 4.0
4: O1-C2-N3-C4 0°; C2-N3-C4-C5 0°; O1-C2-N14-C15 180°; C2-N14-C15-N16 0°; hydrogen bond N3-H···N16 1.97 Å, 4.3
5: O1-C2-N3-C4 -180°; C2-N3-C4-C5 179°; O1-C2-N14-C15 0°; C2-N14-C15-N16 180°; hydrogen bond N14-H···N9 1.84 Å, 8.5